**Conformers (calculated, gas phase, atoms numbered as in the SMILES, hydrogens last, from a machine-learned potential, ±0.1 kcal/mol)**

N[C@H]1CC[C@H](C=O)[C@H](C(F)(F)F)N1

| conformer | shape | relative energy (kcal/mol) |
| --- | --- | --- |
| 1 | H14-N1-C2-C3 172°; C4-C5-C6-O7 4°; C5-C8-C9-F10 -58°; N1 on C2 equatorial; C6 on C5 equatorial; C9 on C8 axial | 0.00 |
| 2 | H14-N1-C2-C3 178°; C4-C5-C6-O7 -86°; C5-C8-C9-F10 47°; N1 on C2 axial; C6 on C5 axial; C9 on C8 equatorial | 0.21 |
| 3 | H14-N1-C2-C3 -50°; C4-C5-C6-O7 135°; C5-C8-C9-F10 66°; N1 on C2 equatorial; C6 on C5 equatorial; C9 on C8 axial | 0.99 |
| 4 | H14-N1-C2-C3 -59°; C4-C5-C6-O7 82°; C5-C8-C9-F10 63°; N1 on C2 axial; C6 on C5 axial; C9 on C8 equatorial | 1.20 |
| 5 | H14-N1-C2-C3 170°; C4-C5-C6-O7 1°; C5-C8-C9-F10 -63°; N1 on C2 equatorial; C6 on C5 equatorial; C9 on C8 axial | 1.98 |

N[C@H]1CC[C@@H](C=O)[C@H](C(F)(F)F)N1

| conformer | shape | relative energy (kcal/mol) |
| --- | --- | --- |
| 1 | H14-N1-C2-C3 -177°; C4-C5-C6-O7 123°; C5-C8-C9-F10 -64°; N1 on C2 equatorial; C6 on C5 axial; C9 on C8 axial | 0.00 |
| 2 | H14-N1-C2-C3 178°; C4-C5-C6-O7 -99°; C5-C8-C9-F10 -66°; N1 on C2 axial; C6 on C5 equatorial; C9 on C8 equatorial | 1.08 |
| 3 | H14-N1-C2-C3 76°; C4-C5-C6-O7 50°; C5-C8-C9-F10 -177°; N1 on C2 axial; C6 on C5 equatorial; C9 on C8 equatorial | 2.04 |
| 4 | H14-N1-C2-C3 -68°; C4-C5-C6-O7 102°; C5-C8-C9-F10 177° | 3.48 |

N[C@H]1CC[C@H](C=O)C[C@]1(CC(=O)c1nnsn1)C(F)(F)F

| conformer | shape | relative energy (kcal/mol) |
| --- | --- | --- |
| 1 | H22-N1-C2-C3 -179°; C4-C5-C6-O7 -2°; C8-C9-C10-C11 -49°; C9-C10-C11-O12 74°; C10-C11-C13-N14 -11°; N1 on C2 equatorial; C6 on C5 equatorial; C10 on C9 axial; C18 on C9 equatorial | 0.00 |
| 2 | H22-N1-C2-C3 49°; C4-C5-C6-O7 -1°; C8-C9-C10-C11 -76°; C9-C10-C11-O12 -103°; C10-C11-C13-N14 16°; N1 on C2 equatorial; C6 on C5 equatorial; C10 on C9 axial; C18 on C9 equatorial | 0.41 |
| 3 | H22-N1-C2-C3 48°; C4-C5-C6-O7 -1°; C8-C9-C10-C11 -73°; C9-C10-C11-O12 -103°; C10-C11-C13-N14 20°; N1 on C2 equatorial; C6 on C5 equatorial; C10 on C9 axial; C18 on C9 equatorial | 0.41 |
| 4 | H22-N1-C2-C3 144°; C4-C5-C6-O7 -4°; C8-C9-C10-C11 49°; C9-C10-C11-O12 -62°; C10-C11-C13-N14 -6° | 3.13 |
| 5 | H22-N1-C2-C3 -49°; C4-C5-C6-O7 -170°; C8-C9-C10-C11 62°; C9-C10-C11-O12 -69°; C10-C11-C13-N14 -4°; N1 on C2 axial; C6 on C5 axial; C10 on C9 equatorial; C18 on C9 axial | 3.59 |

N[C@H]1CC[C@H](C=O)C[C@@]1(CC(=O)c1nnsn1)C(F)(F)F

| conformer | shape | relative energy (kcal/mol) |
| --- | --- | --- |
| 1 | H22-N1-C2-C3 -56°; C4-C5-C6-O7 3°; C8-C9-C10-C11 -73°; C9-C10-C11-O12 25°; C10-C11-C13-N14 178°; N1 on C2 equatorial; C6 on C5 equatorial; C10 on C9 equatorial; C18 on C9 axial | 0.00 |
| 2 | H22-N1-C2-C3 -57°; C4-C5-C6-O7 117°; C8-C9-C10-C11 -175°; C9-C10-C11-O12 -90°; C10-C11-C13-N14 0°; N1 on C2 equatorial; C6 on C5 equatorial; C10 on C9 equatorial; C18 on C9 axial | 0.62 |
| 3 | H22-N1-C2-C3 -59°; C4-C5-C6-O7 115°; C8-C9-C10-C11 -64°; C9-C10-C11-O12 79°; C10-C11-C13-N14 172°; N1 on C2 equatorial; C6 on C5 equatorial; C10 on C9 equatorial; C18 on C9 axial | 0.75 |
| 4 | H22-N1-C2-C3 48°; C4-C5-C6-O7 -122°; C8-C9-C10-C11 -60°; C9-C10-C11-O12 -6°; C10-C11-C13-N14 176°; N1 on C2 equatorial; C6 on C5 equatorial; C10 on C9 equatorial; C18 on C9 axial | 2.17 |
| 5 | H22-N1-C2-C3 -58°; C4-C5-C6-O7 114°; C8-C9-C10-C11 64°; C9-C10-C11-O12 98°; C10-C11-C13-N14 163°; N1 on C2 equatorial; C6 on C5 equatorial; C10 on C9 equatorial; C18 on C9 axial | 3.30 |